Calculated isomers of C9H10N2O3 (gas phase, 298.15 K, ±0.2 kcal/mol):

| isomer | ΔH relative to the lowest isomer listed (kcal/mol) |
| --- | --- |
| C#CC[C@H]1C(=O)NC(=O)[C@@H]1NC(C)=O | 0.0 |
| C#CC[C@H]1C(=O)NC(=O)[C@H]1NC(C)=O | 0.1 |